# Calculated electron affinities of radicals (gas phase, 298.15 K, machine-learned potential, ±0.5 kcal/mol)

radical,anion,electron affinity (kcal/mol)
O=C(O)[CH]NC(=O)OC[N+](=O)[O-],O=C(O)[CH-]NC(=O)OC[N+](=O)[O-],48.6
O=C(O)C[N]C(=O)OC[N+](=O)[O-],O=C(O)C[N-]C(=O)OC[N+](=O)[O-],83.8
[O]C(=O)CNC(=O)OC[N+](=O)[O-],O=C([O-])CNC(=O)OC[N+](=O)[O-],100.0